# Computed conformers (gas phase, atoms numbered as in the SMILES, hydrogens last, ±0.1 kcal/mol)

## CCC1(/N=C/c2nnon2)CCCNCCC1

conformer: shape | ΔE (kcal/mol)
1: C1-C2-C3-N4 69°; C2-C3-N4-C5 -122°; N4-C5-C6-N7 -1° | 0.00
2: C1-C2-C3-N4 -66°; C2-C3-N4-C5 -19°; N4-C5-C6-N7 1° | 0.96
3: C1-C2-C3-N4 59°; C2-C3-N4-C5 -148°; N4-C5-C6-N7 -1° | 1.88
4: C1-C2-C3-N4 -67°; C2-C3-N4-C5 -19°; N4-C5-C6-N7 -179° | 1.94
5: C1-C2-C3-N4 165°; C2-C3-N4-C5 122°; N4-C5-C6-N7 0° | 2.24

## CC[C@]1(/N=N/[C@@H]2CC[C@]3(S)[C@@H]2[C@H](F)[C@@H]3C#N)C[C@@H]2NNC[C@H]21

1: C1-C2-C3-N4 -70°; C2-C3-N4-N5 132°; N4-N5-C6-C7 -89°; C8-C9-S10-H33 82° | 0.00
2: C1-C2-C3-N4 68°; C2-C3-N4-N5 -129°; N4-N5-C6-C7 -135°; C8-C9-S10-H33 -72° | 0.22
3: C1-C2-C3-N4 -70°; C2-C3-N4-N5 -13°; N4-N5-C6-C7 -118°; C8-C9-S10-H33 87° | 0.34
4: C1-C2-C3-N4 -62°; C2-C3-N4-N5 -82°; N4-N5-C6-C7 -123°; C8-C9-S10-H33 -75° | 0.90
5: C1-C2-C3-N4 -171°; C2-C3-N4-N5 -87°; N4-N5-C6-C7 -124°; C8-C9-S10-H33 -73° | 1.53

## CC[C@]1(/N=N/[C@@H]2CC[C@]3(S)[C@@H]2[C@@H](F)[C@H]3C#N)C[C@H]2NNC[C@@H]21

1: C1-C2-C3-N4 -65°; C2-C3-N4-N5 118°; N4-N5-C6-C7 -120°; C8-C9-S10-H33 88° | 0.00
2: C1-C2-C3-N4 -68°; C2-C3-N4-N5 115°; N4-N5-C6-C7 -124°; C8-C9-S10-H33 -86° | 1.08
3: C1-C2-C3-N4 61°; C2-C3-N4-N5 115°; N4-N5-C6-C7 -116°; C8-C9-S10-H33 87° | 1.26
4: C1-C2-C3-N4 -60°; C2-C3-N4-N5 -108°; N4-N5-C6-C7 -124°; C8-C9-S10-H33 88° | 1.82
5: C1-C2-C3-N4 68°; C2-C3-N4-N5 -118°; N4-N5-C6-C7 -87°; C8-C9-S10-H33 -154° | 2.24